Effects of one substituent, calculated (isolated molecules, 298.15 K, ±0.5 kcal/mol):

**Bond dissociation enthalpy**

| substituent | molecule | product | bond dissociation enthalpy (kcal/mol) |
| --- | --- | --- | --- |
| carboxy | C=C(C)C(=O)CCC(=O)C(=O)O | [CH2]C(=O)C(=C)C + [CH2]C(=O)C(=O)O | 78.9 |
| H | C=C(C)C(=O)CCC=O | [CH2]C(=O)C(=C)C + [CH2]C=O | 78.9 |
| 4-aminophenyl | C=C(C)C(=O)CCC(=O)c1ccc(N)cc1 | [CH2]C(=O)C(=C)C + [CH2]C(=O)c1ccc(N)cc1 | 80.6 |
| chloro | C=C(C)C(=O)CCC(=O)Cl | [CH2]C(=O)C(=C)C + [CH2]C(=O)Cl | 81.5 |
| 2-oxopropyl | C=C(C)C(=O)CCC(=O)CC(C)=O | [CH2]C(=O)C(=C)C + [CH2]C(=O)CC(C)=O | 81.7 |
| methoxy | C=C(C)C(=O)CCC(=O)OC | [CH2]C(=O)C(=C)C + [CH2]C(=O)OC | 82.2 |

**Deprotonation enthalpy**

| substituent | molecule | product | deprotonation enthalpy (kcal/mol) |
| --- | --- | --- | --- |
| carbamoyl | NC(=O)CNS(=O)(=O)C[N+](=O)[O-] | NC(=O)CNS(=O)(=O)[CH-][N+](=O)[O-] | 320.7 |
| trifluoromethyl | O=[N+]([O-])CS(=O)(=O)NCC(F)(F)F | O=[N+]([O-])[CH-]S(=O)(=O)NCC(F)(F)F | 322.0 |
| hydroxymethyl | O=[N+]([O-])CS(=O)(=O)NCCO | O=[N+]([O-])[CH-]S(=O)(=O)NCCO | 325.3 |
| hydroxy | O=[N+]([O-])CS(=O)(=O)NCO | O=[N+]([O-])[CH-]S(=O)(=O)NCO | 325.9 |
| chloro | O=[N+]([O-])CS(=O)(=O)NCCl | O=[N+]([O-])[CH-]S(=O)(=O)NCCl | 326.0 |
| formyl | O=CCNS(=O)(=O)C[N+](=O)[O-] | O=CCNS(=O)(=O)[CH-][N+](=O)[O-] | 326.3 |
| methoxycarbonyl | COC(=O)CNS(=O)(=O)C[N+](=O)[O-] | COC(=O)CNS(=O)(=O)[CH-][N+](=O)[O-] | 326.9 |
| dimethylamino | CN(C)CNS(=O)(=O)C[N+](=O)[O-] | CN(C)CNS(=O)(=O)[CH-][N+](=O)[O-] | 329.8 |

**Proton affinity**

| substituent | molecule | product | proton affinity (kcal/mol) |
| --- | --- | --- | --- |
| difluoromethyl | CC#CC(CC(F)F)OC(C)=O | CC#CC(CC(F)F)OC(C)=[OH+] | 201.2 |
| 4-fluorophenyl | CC#CC(Cc1ccc(F)cc1)OC(C)=O | CC#CC(Cc1ccc(F)cc1)OC(C)=[OH+] | 204.3 |
| methylthio | CC#CC(CSC)OC(C)=O | CC#CC(CSC)OC(C)=[OH+] | 204.6 |
| H | CC#CC(C)OC(C)=O | CC#CC(C)OC(C)=[OH+] | 204.8 |
| 2-furyl | CC#CC(Cc1ccco1)OC(C)=O | CC#CC(Cc1ccco1)OC(C)=[OH+] | 204.8 |
| isopropyl | CC#CC(CC(C)C)OC(C)=O | CC#CC(CC(C)C)OC(C)=[OH+] | 206.6 |
| 4-aminophenyl | CC#CC(Cc1ccc(N)cc1)OC(C)=O | CC#CC(Cc1ccc(N)cc1)OC(C)=[OH+] | 212.1 |